Calculated geometry and vibrations (gas phase, Å, at the energy minimum)

**N[C@H](NC(=O)N[C@H]1CCNCCCS1)c1ccccc1, C14H22N4OS**

Vibrational wavenumbers, cm⁻¹: 16, 20, 34, 44, 64, 94, 131, 149, 158, 192, 210, 224, 242, 271, 274, 303, 312, 338, 354, 365, 390, 411, 414, 459, 490, 524, 560, 580, 610, 626, 627, 636, 679, 705, 714, 726, 771, 774, 791, 793, 826, 845, 869, 889, 902, 913, 945, 953, 998, 998, 1009, 1017, 1029, 1043, 1049, 1060, 1075, 1090, 1106, 1114, 1127, 1171, 1173, 1190, 1196, 1198, 1208, 1218, 1226, 1264, 1270, 1272, 1308, 1313, 1317, 1329, 1332, 1353, 1375, 1381, 1384, 1406, 1412, 1420, 1462, 1475, 1486, 1492, 1497, 1506, 1514, 1520, 1531, 1539, 1633, 1644, 1653, 1756, 2973, 3016, 3028, 3045, 3067, 3069, 3072, 3073, 3100, 3104, 3108, 3117, 3177, 3185, 3192, 3199, 3206, 3503, 3540, 3556, 3588, 3594
Zero-point energy: 9.848 eV
Entropy at 298.15 K (vibrations below 60 cm^-1 counted as 60): 591.3 J/(mol K)
Rotational constants (GHz): 0.610, 0.149, 0.143

42
N[C@H](NC(=O)N[C@H]1CCNCCCS1)c1ccccc1
C -2.27 -3.54 -0.23
H -4.75 -3.74 2.08
C -3.07 -4.07 0.79
H -3.81 -0.55 -0.63
C -4.13 -3.33 1.29
C 0.86 2.45 1.80
H -1.79 -3.24 -3.06
H 1.43 0.53 2.55
C -1.66 -1.65 -1.80
O -1.73 1.04 -1.07
H 0.08 -1.49 -0.67
H 1.10 0.32 0.14
C 2.59 2.13 -1.46
N 2.90 1.15 1.24
H 2.25 1.10 -1.42
H -2.24 -0.90 -2.34
C 1.92 1.46 2.28
H -0.66 2.64 0.30
C 3.90 2.31 -0.69
H -0.55 -2.23 -3.39
C -3.62 -1.54 -0.23
C -2.55 -2.27 -0.74
N 0.22 0.82 0.10
H 3.18 3.21 1.09
N -1.06 -2.67 -2.64
H 0.01 2.37 2.49
H -1.45 -4.11 -0.63
H 3.50 0.41 1.55
H 4.67 2.33 1.32
H -5.24 -1.49 1.17
N -0.55 -0.91 -1.21
C -0.76 0.37 -0.75
C -4.41 -2.07 0.78
H 4.37 3.26 -0.98
H 2.38 1.87 3.19
H -2.85 -5.05 1.18
S 1.21 3.19 -0.94
C 0.34 2.22 0.38
H 2.74 2.37 -2.51
H 1.22 3.48 1.87
H 4.58 1.51 -0.99
C 3.71 2.30 0.81

**N[C@H](NC(=O)N[C@@H]1CCNCCCS1)c1ccccc1, C14H22N4OS**

Vibrational wavenumbers, cm⁻¹: 21, 24, 33, 54, 82, 87, 111, 137, 155, 189, 210, 220, 230, 246, 283, 298, 342, 346, 370, 382, 413, 427, 462, 474, 488, 500, 513, 542, 605, 620, 627, 640, 661, 695, 711, 713, 752, 763, 767, 785, 813, 832, 862, 866, 899, 933, 939, 955, 996, 998, 1008, 1018, 1024, 1030, 1049, 1063, 1083, 1090, 1095, 1111, 1132, 1153, 1170, 1172, 1196, 1199, 1217, 1232, 1239, 1264, 1272, 1296, 1304, 1316, 1326, 1341, 1352, 1352, 1371, 1391, 1392, 1408, 1423, 1434, 1451, 1475, 1479, 1482, 1483, 1510, 1516, 1525, 1532, 1552, 1632, 1653, 1660, 1749, 2986, 3021, 3032, 3034, 3058, 3071, 3078, 3083, 3083, 3097, 3098, 3124, 3178, 3186, 3195, 3205, 3216, 3493, 3514, 3541, 3586, 3618
Zero-point energy: 9.844 eV
Entropy at 298.15 K (vibrations below 60 cm^-1 counted as 60): 592.0 J/(mol K)
Rotational constants (GHz): 0.594, 0.153, 0.140

42
N[C@H](NC(=O)N[C@@H]1CCNCCCS1)c1ccccc1
C -0.32 1.53 1.26
H -0.53 1.39 -4.60
N 0.41 1.80 0.11
H -3.02 -4.45 3.54
C 0.03 -2.16 3.03
O -0.75 2.44 1.95
C 0.04 0.64 -4.05
C 1.80 2.68 -2.37
H -0.71 1.49 -2.16
H 3.06 1.00 -1.79
H 1.86 0.29 0.22
C 1.33 0.88 -0.53
H 1.22 -3.89 3.42
H 0.76 2.91 -2.15
H 2.34 3.62 -2.28
H -0.74 -5.38 3.73
C -0.54 0.53 -2.63
H -3.35 -2.05 3.05
N -0.50 0.21 1.54
H 2.84 2.47 -4.10
C 1.53 0.94 -4.15
C 0.22 -3.50 3.32
H -0.12 -0.32 -4.55
H 0.63 2.78 0.04
H -2.87 1.20 2.26
H -0.43 -0.44 0.77
C -1.43 -0.15 2.61
C -0.88 -4.33 3.51
H 2.93 2.26 -0.58
C -1.25 -1.62 2.91
C -2.16 -3.81 3.40
S 0.47 -0.44 -1.48
H 2.07 0.18 -3.58
H -3.12 -0.22 1.49
H 1.82 0.82 -5.20
N 1.90 2.30 -3.78
C 2.36 1.69 -1.32
N -2.81 0.20 2.36
H -1.12 0.44 3.48
C -2.35 -2.46 3.11
H 0.89 -1.51 2.88
H -1.50 0.02 -2.67

**N[C@H](N[C@]1(O)CCCNCC1)c1cnoc1, C10H18N4O2**

Vibrational wavenumbers, cm⁻¹: 39, 46, 69, 85, 114, 170, 178, 191, 232, 253, 282, 315, 319, 346, 402, 409, 449, 468, 476, 558, 570, 612, 636, 658, 685, 710, 727, 750, 770, 800, 850, 870, 891, 902, 907, 917, 924, 934, 948, 979, 983, 1043, 1060, 1082, 1103, 1112, 1121, 1139, 1150, 1179, 1197, 1202, 1238, 1252, 1275, 1285, 1299, 1306, 1334, 1349, 1366, 1375, 1380, 1394, 1408, 1420, 1430, 1459, 1474, 1484, 1485, 1489, 1499, 1505, 1511, 1520, 1644, 1657, 3020, 3026, 3035, 3037, 3045, 3062, 3072, 3074, 3088, 3091, 3104, 3259, 3270, 3478, 3508, 3531, 3574, 3670
Zero-point energy: 8.034 eV
Entropy at 298.15 K (vibrations below 60 cm^-1 counted as 60): 507.8 J/(mol K)
Rotational constants (GHz): 1.399, 0.240, 0.233

34
N[C@H](N[C@]1(O)CCCNCC1)c1cnoc1
H 0.03 -3.39 1.57
H -0.78 -4.62 -0.45
C 0.10 4.40 -0.36
H -1.87 -2.48 -1.53
O -0.55 5.36 0.30
H -1.27 1.16 -0.38
H 0.78 -0.08 -1.77
O 0.12 -0.74 -1.52
C -0.76 3.56 1.45
N 1.22 1.83 -1.38
H 0.19 -3.47 -1.33
H 2.08 2.37 -1.39
C 1.03 -0.95 0.73
H 0.60 2.23 -2.07
N -1.10 4.82 1.46
H -1.08 2.91 2.25
C 0.02 3.22 0.31
H 2.30 -2.58 1.25
C -0.15 -0.51 -0.14
H -1.46 -1.39 1.28
H -2.47 -3.11 -0.02
H 1.92 -2.50 -0.46
C -1.42 -1.29 0.20
H 0.58 4.70 -1.27
N 0.51 -3.46 0.69
C 1.49 -2.40 0.54
H 0.76 -0.78 1.77
H 1.90 -0.32 0.51
C -1.61 -2.64 -0.49
C -0.41 -3.60 -0.43
N -0.44 0.89 0.14
H 1.40 1.65 0.66
H -2.28 -0.66 -0.07
C 0.60 1.88 -0.04